Computed positions (Å) and forces (eV/Å, ±0.009), one bond to hydrogen stretched or pressed. Atoms in the order of the SMILES, hydrogens last

molecule	bond	relaxed length (Å)	length (Å)	force on H, away from its neighbour (eV/Å)	energy above the relaxed shape (eV)
C=C(Cl)/C=C/C#CC	C4–H11	1.083	0.952	6.660	0.382

## C=C(Cl)/C=C/C#CC

Positions:
C1 2.276 2.677 0.916
C2 1.097 2.080 1.120
Cl3 0.023 2.722 2.325
C4 0.653 0.911 0.384
C5 -0.521 0.280 0.559
C6 -0.901 -0.865 -0.193
C7 -1.254 -1.839 -0.817
C8 -1.674 -3.013 -1.572
H9 2.946 2.280 0.168
H10 2.577 3.545 1.480
H11 1.268 0.590 -0.268
H12 -1.219 0.645 1.300
H13 -1.819 -3.864 -0.909
H14 -0.926 -3.283 -2.315
H15 -2.614 -2.821 -2.088

Forces:
C1 -0.001 0.009 0.007
C2 -0.100 0.040 0.096
Cl3 0.009 0.006 0.000
C4 -4.162 2.153 4.398
C5 -0.056 0.065 0.094
C6 -0.003 -0.040 -0.038
C7 0.020 0.048 0.032
C8 -0.018 0.011 -0.005
H9 0.014 -0.008 -0.015
H10 0.002 -0.009 -0.008
H11 4.302 -2.246 -4.561
H12 -0.019 -0.014 0.000
H13 -0.002 -0.011 0.006
H14 0.006 -0.003 -0.007
H15 0.009 -0.004 0.003